**Computed enthalpies of homolysis (gas phase, 298.15 K, ±0.4 kcal/mol)**

ON=CCl:

| bond | radicals formed | enthalpy of homolysis (kcal/mol) |
| --- | --- | --- |
| N-O | hydroxyl radical ([OH]) + [N]=CCl | 63.4 |
| O-H | [O]N=CCl + hydrogen atom ([H]) | 86.4 |
| C-Cl | [CH]=NO + chlorine atom ([Cl]) | 89.8 |
| C-H | ON=[C]Cl + hydrogen atom ([H]) | 107.6 |

O=CC1CCC(C2CC2)C1:

| bond | radicals formed | enthalpy of homolysis (kcal/mol) |
| --- | --- | --- |
| C-C | formyl radical ([CH]=O) + [CH]1CCC(C2CC2)C1 | 81.2 |
| C-H | O=C[C]1CCC(C2CC2)C1 + hydrogen atom ([H]) | 85.6 |
| C-H | O=[C]C1CCC(C2CC2)C1 + hydrogen atom ([H]) | 89.4 |
| C-H | O=CC1CC[C](C2CC2)C1 + hydrogen atom ([H]) | 93.8 |
| C-C | O=CC1C[CH]CC1 + [CH]1CC1 | 96.0 |
| C-H | O=CC1[CH]CC(C2CC2)C1 + hydrogen atom ([H]) | 96.3 |
| C-H | O=CC1[CH]C(C2CC2)CC1 + hydrogen atom ([H]) | 96.7 |
| C-H | O=CC1C[CH]C(C2CC2)C1 + hydrogen atom ([H]) | 97.1 |
| C-H | O=CC1CCC([C]2CC2)C1 + hydrogen atom ([H]) | 106.6 |
| C-H | O=CC1CCC(C2[CH]C2)C1 + hydrogen atom ([H]) | 108.9 |